Reaction enthalpies from bond strengths, calculated (gas phase, 298.15 K, bond dissociation enthalpies in kcal/mol, from a machine-learned potential, ±0.5 kcal/mol):

OCCC(Br)CF + ammonia, N → NC(Br)CCO + fluoromethane, CF: ΔH 5.5 kcal/mol
  broken: C-C in OCCC(Br)CF 91.3, N-H in ammonia, N 107.2
  formed: C-N in NC(Br)CCO 92.0, C-H in fluoromethane, CF 101.0